Conformers of C#C[C@@H]1CCC[C@H](C#C)O1, calculated (isolated molecules, atoms numbered as in the SMILES, hydrogens last, from a machine-learned potential, ±0.1 kcal/mol):

conformer: shape | relative energy (kcal/mol)
- 1: C2 on C3 equatorial; C8 on C7 equatorial | 0.00
- 2: differs in other angles | 5.56